Calculated positions (Å), displacements from the relaxed shape (Å), forces (eV/Å, ±0.009) and work on the way back, half of force times distance (eV), distorted molecules. Atoms in the order of the SMILES, hydrogens last

O=C(/C=C\C(F)(F)F)Cc1ccccc1:

24
positions, displacements, forces, work
O -2.069 1.933 -0.796 0.000 0.003 0.006 0.932 -0.270 -0.048 0.001
C -1.086 1.449 -0.247 0.031 0.004 -0.012 -2.523 0.520 0.833 0.043
C -1.291 1.093 1.216 -0.038 0.032 0.003 1.573 -0.126 0.056 0.032
C -0.519 1.488 2.241 0.031 -0.033 -0.004 -0.629 0.676 -1.049 0.019
C 0.564 2.528 2.144 0.008 0.007 -0.010 -0.190 -1.083 0.017 0.005
F 0.429 3.316 1.069 -0.022 -0.004 -0.019 0.401 -0.186 0.352 0.007
F 0.547 3.303 3.230 -0.031 0.003 -0.008 0.400 -0.069 -0.273 0.005
F 1.773 1.886 2.074 0.013 -0.039 -0.004 -0.561 0.976 0.035 0.023
C 0.152 1.077 -0.943 -0.010 0.007 0.010 1.458 0.382 -1.307 0.012
C 0.258 -0.420 -1.045 0.015 0.015 -0.001 -1.546 -1.191 -0.853 0.020
C -0.624 -1.147 -1.945 -0.034 -0.023 -0.019 1.718 1.850 1.498 0.065
C -0.556 -2.499 -1.996 -0.006 0.011 0.000 0.613 -1.716 0.332 0.011
C 0.356 -3.239 -1.175 0.036 -0.014 0.003 -0.650 0.787 -0.258 0.018
C 1.171 -2.535 -0.283 0.022 0.011 0.011 -0.877 -1.048 -0.835 0.020
C 1.080 -1.148 -0.211 -0.029 0.009 0.014 0.942 0.516 0.313 0.009
H -2.060 0.373 1.432 -0.003 0.010 0.023 -0.318 -0.008 -0.148 0.001
H -0.774 1.192 3.229 -0.012 0.000 -0.024 0.047 -0.210 0.683 0.008
H 1.042 1.441 -0.393 0.018 -0.013 0.020 -0.505 -0.045 -0.356 0.008
H 0.125 1.533 -1.976 -0.001 0.007 -0.035 0.061 -0.364 1.133 0.021
H -1.271 -0.570 -2.570 0.000 -0.003 -0.012 -0.409 0.107 -0.321 -0.002
H -1.194 -3.023 -2.691 0.001 0.010 -0.004 -0.059 -0.178 -0.017 0.001
H 0.369 -4.334 -1.222 0.016 -0.030 0.011 0.089 0.585 -0.016 0.008
H 1.829 -3.132 0.319 0.000 -0.037 -0.024 0.309 0.259 0.352 0.009
H 1.748 -0.609 0.467 -0.006 0.020 0.002 -0.277 -0.162 -0.123 0.001

Sum of the work: 0.345 eV. Energy above the relaxed shape: 0.348 eV

Cc1ccc(/C=N/C(=O)CCC(=O)O)cc1:

29
positions, displacements, forces, work
C 3.411 -0.638 -4.412 0.019 0.002 -0.084 -1.043 3.175 2.998 0.133
C 2.677 -0.394 -2.999 0.095 0.092 0.074 -2.979 -13.107 -10.643 1.138
C 2.856 0.414 -2.120 0.013 -0.123 0.047 2.662 9.354 7.278 0.387
C 2.149 0.588 -0.947 0.057 -0.077 0.056 -1.007 -0.364 0.403 0.003
C 1.097 -0.244 -0.678 0.033 -0.011 0.049 -1.973 0.304 0.523 0.021
C 0.313 -0.071 0.567 0.012 0.013 0.056 -1.180 -1.330 0.122 0.012
N -0.645 -0.833 0.927 0.016 0.030 0.103 0.445 -1.462 -4.560 0.253
C -1.271 -0.725 2.129 -0.004 -0.092 0.058 -13.063 0.811 -17.542 0.520
O -0.697 -0.684 2.998 -0.045 -0.072 -0.114 11.592 0.468 20.784 1.462
C -2.875 -0.569 1.969 -0.104 -0.065 -0.031 3.604 4.360 2.200 0.363
C -3.416 0.274 3.239 -0.109 0.016 0.045 9.497 0.657 -0.020 0.513
C -2.927 1.847 3.167 -0.128 0.174 -0.032 3.113 -9.352 -6.571 0.908
O -2.047 2.070 2.339 0.046 -0.094 -0.018 -1.413 1.758 0.822 0.123
O -3.203 2.335 4.232 0.033 -0.023 -0.040 -1.729 5.584 5.704 0.207
C 0.607 -1.078 -1.681 -0.185 0.184 -0.046 4.856 -4.502 -3.306 0.787
C 1.664 -1.481 -2.817 0.119 -0.099 -0.029 -3.178 4.819 3.407 0.477
H 4.055 0.241 -4.515 -0.037 0.057 -0.067 0.141 -0.433 -0.655 -0.007
H 2.635 -0.686 -5.135 -0.111 -0.015 0.070 -0.466 0.271 -0.781 0.004
H 3.915 -1.543 -4.415 -0.047 0.026 -0.106 1.192 -1.512 0.186 0.058
H 3.525 1.218 -2.320 -0.116 -0.022 0.051 0.887 0.541 -0.106 0.060
H 2.227 1.454 -0.335 -0.077 -0.010 -0.031 0.776 0.399 0.484 0.039
H 0.504 0.652 1.297 -0.083 -0.088 0.128 1.161 1.841 0.633 0.089
H -3.257 -1.490 2.083 -0.073 0.024 0.111 -1.714 -3.254 -0.431 0.000
H -2.973 -0.011 1.035 0.066 0.009 -0.027 -0.622 -0.518 0.111 0.024
H -4.339 0.122 3.157 0.058 -0.168 -0.036 -7.801 -0.755 0.423 0.170
H -2.885 -0.163 4.264 0.112 0.045 0.137 -1.641 1.112 -2.653 0.249
H -2.863 3.249 4.221 -0.002 0.004 0.022 0.076 0.012 0.573 -0.006
H 0.005 -1.978 -1.552 0.014 -0.025 -0.136 -0.871 0.936 0.513 0.053
H 1.276 -2.184 -3.557 -0.055 -0.003 -0.071 0.677 0.187 0.106 0.023

Sum of the work: 8.063 eV. Energy above the relaxed shape: 7.788 eV

CC[C@H]1CO[C@H](ON=O)C1:

21
positions, displacements, forces, work
C -0.247 2.190 -1.693 -0.037 0.000 -0.016 2.364 0.297 1.477 0.056
C -1.054 0.987 -1.255 0.005 -0.015 -0.007 -1.058 0.694 1.095 0.012
C -0.485 0.275 -0.025 -0.003 0.006 0.023 0.048 -1.286 -1.155 0.017
C -1.329 -0.929 0.439 0.020 -0.033 0.013 0.044 1.095 0.373 0.015
O -0.445 -1.913 0.985 0.012 -0.025 0.023 0.557 0.209 -0.423 0.004
C 0.870 -1.491 0.783 0.010 -0.025 -0.027 -0.023 1.084 1.432 0.033
O 1.330 -0.779 2.033 0.011 0.024 0.035 -0.297 -1.219 -1.373 0.040
N 1.857 -1.768 2.865 0.019 0.005 -0.035 0.173 1.298 1.386 0.019
O 2.132 -1.274 3.916 -0.018 0.001 0.004 -0.013 -0.913 -0.695 0.002
C 0.861 -0.421 -0.277 0.009 0.014 0.021 -1.530 -1.523 -1.179 0.030
H -0.076 2.924 -0.820 0.029 0.020 0.040 -0.568 -0.933 -1.415 0.046
H -0.664 2.674 -2.550 -0.005 -0.037 -0.029 -0.401 0.487 -0.320 0.003
H 0.807 1.894 -1.990 0.017 0.019 -0.016 -1.123 0.162 0.259 0.010
H -2.093 1.360 -0.994 -0.025 0.017 0.013 0.965 -0.607 -0.404 0.020
H -1.121 0.277 -2.063 0.037 -0.018 0.013 -0.227 -0.301 -0.358 0.004
H -0.365 0.959 0.769 -0.014 -0.013 -0.008 0.103 0.854 0.991 0.010
H -2.072 -0.628 1.175 -0.012 -0.018 -0.024 0.097 -0.139 0.241 0.002
H -1.859 -1.337 -0.391 0.032 0.011 0.016 -0.315 -0.567 -0.728 0.014
H 1.532 -2.341 0.661 0.045 -0.001 0.007 -0.083 -0.033 -0.053 0.002
H 0.827 -0.960 -1.263 -0.005 -0.011 -0.002 0.003 0.564 0.662 0.004
H 1.684 0.224 -0.272 -0.036 0.006 -0.014 1.284 0.778 0.186 0.022

Sum of the work: 0.365 eV. Energy above the relaxed shape: 0.373 eV

C=C[C@H](C(=O)O)[S@@](C)=O:

17
positions, displacements, forces, work
C 1.177 -1.384 1.763 -0.010 -0.019 -0.121 3.068 -9.658 7.501 0.377
C 0.842 -0.371 1.316 0.037 -0.128 0.039 -5.068 16.231 -7.033 1.270
C 0.792 -0.002 -0.136 0.044 0.102 0.074 -0.105 -1.947 -0.879 0.134
C 0.831 1.343 -0.686 0.004 -0.005 -0.003 1.975 5.736 2.418 0.014
O 1.154 2.350 0.091 0.023 0.113 0.028 -1.698 -4.354 -3.937 0.321
O 0.626 1.469 -2.024 0.069 -0.087 -0.056 1.621 2.583 2.538 0.128
S -0.659 -0.809 -0.820 0.089 0.144 0.032 1.754 -5.864 -0.693 0.355
C -1.951 -0.008 -0.248 0.029 -0.158 -0.092 -2.553 5.270 4.991 0.683
O -0.758 -0.676 -2.277 -0.011 0.030 0.052 0.349 0.610 -1.717 0.037
H 1.188 -1.463 2.787 -0.005 -0.023 -0.174 -0.042 -0.290 2.448 0.210
H 1.478 -2.223 1.357 -0.038 0.007 0.033 1.444 -3.833 -2.795 0.087
H 0.521 0.571 1.759 0.025 -0.053 -0.086 0.173 -0.591 1.401 0.042
H 1.626 -0.577 -0.521 0.078 0.090 0.175 -0.059 -0.142 -1.056 0.101
H 0.093 0.806 -2.429 -0.060 0.056 -0.062 -0.987 -1.970 -0.438 0.012
H -2.989 -0.258 -0.520 -0.048 -0.052 -0.003 0.945 -0.540 -0.225 0.008
H -1.792 1.086 -0.443 0.009 -0.080 0.059 -0.531 -0.597 -0.344 -0.011
H -1.874 0.054 0.939 0.066 -0.032 0.009 -0.286 -0.647 -2.177 0.009

Sum of the work: 3.777 eV. Energy above the relaxed shape: 3.619 eV

CC(C)(C)CC=C=CC#N:

23
positions, displacements, forces, work
C 0.633 -0.797 1.128 0.016 -0.075 -0.047 1.075 2.646 1.552 0.127
C -0.422 0.338 0.967 0.005 -0.035 -0.012 -0.084 1.342 -0.592 0.020
C -1.527 0.145 1.961 0.067 0.004 0.025 -5.153 -1.235 -4.883 0.236
C 0.166 1.728 1.268 -0.029 -0.011 0.002 1.408 0.170 -1.995 0.023
C -1.070 0.405 -0.476 -0.085 0.083 -0.022 3.383 -3.207 0.823 0.286
C 0.043 0.666 -1.488 0.003 0.082 0.036 -0.081 -2.988 -2.378 0.165
C 0.457 -0.301 -2.365 -0.029 0.032 -0.029 -1.215 2.720 2.699 -0.022
C 0.875 -1.292 -3.099 -0.052 -0.014 0.038 0.166 -0.680 -2.374 0.045
C 2.025 -2.080 -2.735 -0.028 0.007 0.047 -0.851 0.309 -0.022 -0.012
N 2.915 -2.748 -2.434 -0.046 0.007 0.078 0.484 -0.278 0.095 0.008
H 0.964 -0.760 2.227 -0.016 -0.040 0.024 -0.495 -0.274 -1.469 0.008
H 1.564 -0.626 0.543 0.091 -0.044 0.028 -0.813 -0.202 0.135 0.031
H 0.190 -1.723 0.923 -0.003 -0.017 -0.047 -0.446 -1.445 -0.349 -0.021
H -2.344 0.978 1.856 0.008 0.061 0.033 1.408 -1.394 -0.045 0.038
H -1.260 0.186 2.904 -0.012 0.032 -0.066 1.660 -0.090 4.652 0.165
H -2.136 -0.888 1.761 -0.072 -0.063 0.011 1.479 2.275 0.540 0.122
H 0.537 1.789 2.248 0.016 -0.005 -0.057 0.441 -0.001 1.478 0.039
H -0.485 2.588 1.109 0.041 0.047 0.013 -0.538 -0.349 0.025 0.019
H 1.049 1.961 0.605 -0.019 0.040 -0.034 -0.686 -0.437 0.574 0.012
H -1.802 1.121 -0.563 -0.023 0.052 -0.016 -1.759 1.594 0.083 -0.061
H -1.463 -0.634 -0.586 -0.027 0.023 0.037 -0.038 0.908 -0.519 -0.001
H 0.461 1.642 -1.632 0.017 0.056 -0.012 0.121 0.398 0.162 -0.011
H 0.465 -1.469 -4.159 0.010 0.007 -0.069 0.535 0.216 1.809 0.059

Sum of the work: 1.274 eV. Energy above the relaxed shape: 1.277 eV